**Enthalpies of isomers (calculated, isolated molecules, 298.15 K)**

C7H12N2O2 (±0.2 kcal/mol):

{"isomer": "NC(=O)C/C(=N\\O)C1CCC1", "enthalpy_above_the_lowest_of_these_kcal_per_mol": 0.0}
{"isomer": "NC(=O)C/C(=N/O)C1CCC1", "enthalpy_above_the_lowest_of_these_kcal_per_mol": 1.7}

C11H13BrO (±0.2 kcal/mol):

{"isomer": "Br[C@@H]1CO[C@@H](Cc2ccccc2)C1", "enthalpy_above_the_lowest_of_these_kcal_per_mol": 0.0}
{"isomer": "Br[C@@H]1CO[C@H](Cc2ccccc2)C1", "enthalpy_above_the_lowest_of_these_kcal_per_mol": 0.7}

C13H16F3N (±0.3 kcal/mol):

{"isomer": "C/N=C(\\Cc1ccc(C(F)(F)F)cc1)C(C)C", "enthalpy_above_the_lowest_of_these_kcal_per_mol": 0.0}
{"isomer": "C/N=C(/Cc1ccc(C(F)(F)F)cc1)C(C)C", "enthalpy_above_the_lowest_of_these_kcal_per_mol": 0.4}

C7H11NO2S (±0.2 kcal/mol):

{"isomer": "C=CO[C@@H](S)/C=C\\NC(C)=O", "enthalpy_above_the_lowest_of_these_kcal_per_mol": 0.0}
{"isomer": "C=CO[C@@H](S)/C=C/NC(C)=O", "enthalpy_above_the_lowest_of_these_kcal_per_mol": 1.3}

C15H17ClO (±0.3 kcal/mol):

{"isomer": "C=C(CO/C=C\\C1CCC1)c1ccc(Cl)cc1", "enthalpy_above_the_lowest_of_these_kcal_per_mol": 0.0}
{"isomer": "C=C(CO/C=C/C1CCC1)c1ccc(Cl)cc1", "enthalpy_above_the_lowest_of_these_kcal_per_mol": 0.8}

C6H12N2O3 (±0.5 kcal/mol):

{"isomer": "CC(=O)OCNC(=O)CCN", "enthalpy_above_the_lowest_of_these_kcal_per_mol": 0.0}
{"isomer": "CC(=O)C[C@@H](N)C(=O)NCO", "enthalpy_above_the_lowest_of_these_kcal_per_mol": 7.2}
{"isomer": "CO[C@@H]1CCC[C@H]([N+](=O)[O-])N1", "enthalpy_above_the_lowest_of_these_kcal_per_mol": 82.9}